Acidities of CC(C)c1nc2ccc(Br)cc2[nH]1 (calculated, gas phase, 298.15 K, ±2 kJ/mol):

ion formed	atom	deprotonation enthalpy (kJ/mol)
CC(C)c1nc2ccc(Br)cc2[n-]1	N	1399